Computed tautomeric equilibria (gas phase, 298.15 K, machine-learned potential, ±0.03 eV)

{"tautomer_a": "COc1csc(C(C)C)n1", "tautomer_b": "COC1=CSC(=C(C)C)N1", "delta_h_a_to_b_ev": 0.949, "delta_g_a_to_b_ev": 0.909, "b_at_equilibrium": "<1"}
{"tautomer_a": "CC(CO)C(=O)O", "tautomer_b": "CC(CO)=C(O)O", "delta_h_a_to_b_ev": 1.049, "delta_g_a_to_b_ev": 1.013, "b_at_equilibrium": "<1"}
{"tautomer_a": "N#Cc1ccc(C(O)CC(=O)CBr)cc1", "tautomer_b": "N#Cc1ccc(C(O)C=C(O)CBr)cc1", "delta_h_a_to_b_ev": 0.396, "delta_g_a_to_b_ev": 0.403, "b_at_equilibrium": "<1"}
{"tautomer_a": "N#Cc1ccc(C(O)CC(=O)CBr)cc1", "tautomer_b": "N#Cc1ccc(C(O)CC(O)=CBr)cc1", "delta_h_a_to_b_ev": 0.346, "delta_g_a_to_b_ev": 0.358, "b_at_equilibrium": "<1"}
{"tautomer_a": "COC(NC(=O)c1ccccc1)C(N)=O", "tautomer_b": "COC(N=C(O)c1ccccc1)C(=N)O", "delta_h_a_to_b_ev": 0.892, "delta_g_a_to_b_ev": 0.926, "b_at_equilibrium": "<1"}
{"tautomer_a": "COC(NC(=O)c1ccccc1)C(N)=O", "tautomer_b": "COC(NC(=O)c1ccccc1)=C(N)O", "delta_h_a_to_b_ev": 1.002, "delta_g_a_to_b_ev": 1.013, "b_at_equilibrium": "<1"}
{"tautomer_a": "COC(NC(=O)c1ccccc1)C(N)=O", "tautomer_b": "COC(NC(=O)c1ccccc1)C(=N)O", "delta_h_a_to_b_ev": 0.630, "delta_g_a_to_b_ev": 0.635, "b_at_equilibrium": "<1"}
{"tautomer_a": "COC(NC(=O)c1ccccc1)C(N)=O", "tautomer_b": "COC(N=C(O)c1ccccc1)C(N)=O", "delta_h_a_to_b_ev": 0.349, "delta_g_a_to_b_ev": 0.373, "b_at_equilibrium": "<1"}
{"tautomer_a": "C[Si](C)(C)CC(CO)CC(=O)O", "tautomer_b": "C[Si](C)(C)CC(C=C(O)O)CO", "delta_h_a_to_b_ev": 0.948, "delta_g_a_to_b_ev": 0.949, "b_at_equilibrium": "<1"}
{"tautomer_a": "CC(=O)CC(Cl)Cl", "tautomer_b": "CC(O)=CC(Cl)Cl", "delta_h_a_to_b_ev": 0.451, "delta_g_a_to_b_ev": 0.451, "b_at_equilibrium": "<1"}
{"tautomer_a": "CC(=O)CC(Cl)Cl", "tautomer_b": "C=C(O)CC(Cl)Cl", "delta_h_a_to_b_ev": 0.469, "delta_g_a_to_b_ev": 0.494, "b_at_equilibrium": "<1"}